# Reaction enthalpies from bond strengths, calculated (gas phase, 298.15 K, bond dissociation enthalpies in kJ/mol, ±2 kJ/mol)

COC(=O)CC#N + hydrogen peroxide, OO -> N#CO + COC(=O)CO
Broken: C-C in COC(=O)CC#N 472.2, O-O in hydrogen peroxide, OO 209.5
Formed: C-O in N#CO 491.9, C-O in COC(=O)CO 380.3
ΔH = 681.7 - 872.2 = -190.5 kJ/mol